**Enthalpies of homolysis of CCCC(O)CC(=O)OC, calculated (isolated molecules, 298.15 K, ±0.5 kcal/mol)**

bond	radicals formed	enthalpy of homolysis (kcal/mol)
C-C	methyl radical, [CH3] + [CH2]CC(O)CC(=O)OC	89.5
C-C	ethyl radical, [CH2]C + [CH2]C(O)CC(=O)OC	89.9
C-C	[CH2]CC + COC(=O)C[CH]O	86.5
C-O	CCC[CH]CC(=O)OC + hydroxyl radical, [OH]	98.8
C-C	CCC[CH]O + [CH2]C(=O)OC	85.9
C-C	[CH2]C(O)CCC + CO[C]=O	96.9
C-O	CCCC(O)C[C]=O + methoxy radical, C[O]	101.5
C-O	CCCC(O)CC([O])=O + methyl radical, [CH3]	89.4
C-H	[CH2]CCC(O)CC(=O)OC + hydrogen atom, [H]	101.4
C-H	C[CH]CC(O)CC(=O)OC + hydrogen atom, [H]	98.9
C-H	CC[CH]C(O)CC(=O)OC + hydrogen atom, [H]	100.6
C-H	CCC[C](O)CC(=O)OC + hydrogen atom, [H]	93.9
O-H	CCCC([O])CC(=O)OC + hydrogen atom, [H]	108.4
C-H	CCCC(O)[CH]C(=O)OC + hydrogen atom, [H]	96.4
C-H	[CH2]OC(=O)CC(O)CCC + hydrogen atom, [H]	99.7